Calculated conformers (gas phase, atoms numbered as in the SMILES, hydrogens last, ±0.1 kcal/mol):

O=C(NC1CCSCC1)N[C@H]1CCS[C@H]2SCN[C@H]2C1:

conformer,shape,relative energy (kcal/mol)
1,O1-C2-N3-C4 7°; C2-N3-C4-C5 77°; O1-C2-N10-C11 -15°; C2-N10-C11-C12 157°; N3 on C4 equatorial,0.00
2,O1-C2-N3-C4 132°; C2-N3-C4-C5 -73°; O1-C2-N10-C11 132°; C2-N10-C11-C12 175°; N3 on C4 equatorial,1.22
3,O1-C2-N3-C4 -12°; C2-N3-C4-C5 -76°; O1-C2-N10-C11 -16°; C2-N10-C11-C12 149°; N3 on C4 equatorial,1.83
4,O1-C2-N3-C4 11°; C2-N3-C4-C5 -157°; O1-C2-N10-C11 -16°; C2-N10-C11-C12 144°; N3 on C4 equatorial,2.42
5,O1-C2-N3-C4 162°; C2-N3-C4-C5 -53°; O1-C2-N10-C11 4°; C2-N10-C11-C12 72°; N3 on C4 equatorial,2.77

O=C(NC1CCSCC1)N[C@H]1CCS[C@@H]2SCN[C@@H]2C1:

conformer,shape,relative energy (kcal/mol)
1,O1-C2-N3-C4 12°; C2-N3-C4-C5 -159°; O1-C2-N10-C11 -8°; C2-N10-C11-C12 144°; N3 on C4 equatorial,0.00
2,O1-C2-N3-C4 -162°; C2-N3-C4-C5 66°; O1-C2-N10-C11 -13°; C2-N10-C11-C12 167°; N3 on C4 axial,1.87
3,O1-C2-N3-C4 -10°; C2-N3-C4-C5 83°; O1-C2-N10-C11 -13°; C2-N10-C11-C12 151°; N3 on C4 equatorial,4.24
4,O1-C2-N3-C4 9°; C2-N3-C4-C5 156°; O1-C2-N10-C11 10°; C2-N10-C11-C12 163°; N3 on C4 axial,5.09
5,O1-C2-N3-C4 -10°; C2-N3-C4-C5 123°; O1-C2-N10-C11 -11°; C2-N10-C11-C12 173°; N3 on C4 axial,6.06

O=C(N[C@H]1CCSCN1)[C@H]1CNCCc2nccnc21:

conformer,shape,relative energy (kcal/mol)
1,O1-C2-N3-C4 6°; C2-N3-C4-C5 -71°; O1-C2-C10-C11 73°; N3 on C4 equatorial; hydrogen bond N3-H···N19 1.88 Å; hydrogen bond N9-H···O1 2.26 Å,0.00
2,O1-C2-N3-C4 -9°; C2-N3-C4-C5 170°; O1-C2-C10-C11 -22°; N3 on C4 equatorial,0.37
3,O1-C2-N3-C4 -175°; C2-N3-C4-C5 154°; O1-C2-C10-C11 -21°; N3 on C4 equatorial,0.44
4,O1-C2-N3-C4 -8°; C2-N3-C4-C5 -64°; O1-C2-C10-C11 -23°; N3 on C4 equatorial; hydrogen bond N9-H···O1 2.26 Å,0.63
5,O1-C2-N3-C4 -5°; C2-N3-C4-C5 69°; O1-C2-C10-C11 -107°; N3 on C4 equatorial,3.22

O=C(N[C@H]1CCSCN1)[C@@H]1CNCCc2nccnc21:

conformer,shape,relative energy (kcal/mol)
1,O1-C2-N3-C4 4°; C2-N3-C4-C5 -70°; O1-C2-C10-C11 -43°; N3 on C4 equatorial; hydrogen bond N3-H···N19 1.88 Å; hydrogen bond N9-H···O1 2.26 Å,0.00
2,O1-C2-N3-C4 0°; C2-N3-C4-C5 68°; O1-C2-C10-C11 27°; N3 on C4 equatorial,0.48
3,O1-C2-N3-C4 11°; C2-N3-C4-C5 69°; O1-C2-C10-C11 17°; N3 on C4 axial,1.19
4,O1-C2-N3-C4 -8°; C2-N3-C4-C5 72°; O1-C2-C10-C11 -80°; hydrogen bond N3-H···N19 1.94 Å,2.82
5,O1-C2-N3-C4 -9°; C2-N3-C4-C5 73°; O1-C2-C10-C11 -79°; hydrogen bond N3-H···N19 1.93 Å,6.35